## Enthalpies of isomers (computed, gas phase, 298.15 K, ±0.01 eV)

### C5H8O2S

{"isomer": "CS[C@@H](O)/C=C/C=O", "enthalpy_above_the_lowest_of_these_ev": 0.000}
{"isomer": "CS[C@@H](O)/C=C\\C=O", "enthalpy_above_the_lowest_of_these_ev": 0.127}

### C12H11F2N3

{"isomer": "C=C[C@@]12CC[C@@H]1[C@@H]2/N=C(\\F)c1cnnc(F)c1", "enthalpy_above_the_lowest_of_these_ev": 0.000}
{"isomer": "C=C[C@@]12CC[C@@H]1[C@H]2/N=C(\\F)c1cnnc(F)c1", "enthalpy_above_the_lowest_of_these_ev": 0.019}
{"isomer": "C=C[C@@]12CC[C@@H]1[C@H]2/N=C(/F)c1cnnc(F)c1", "enthalpy_above_the_lowest_of_these_ev": 0.238}

### C9H14N2O3

{"isomer": "C=C[C@H](C[C@H](C=C)NC(C)=O)[N+](=O)[O-]", "enthalpy_above_the_lowest_of_these_ev": 0.000}
{"isomer": "C=C[C@@H](C[C@H](C=C)[N+](=O)[O-])NC(C)=O", "enthalpy_above_the_lowest_of_these_ev": 0.007}